Bond dissociation enthalpy by substituent (calculated, isolated molecules, 298.15 K, from a machine-learned potential, ±0.5 kcal/mol):

substituent: molecule, product, bond dissociation enthalpy (kcal/mol)
- trimethylsilyl: C[Si](C)(C)C(N)C(=O)NCOC(F)(F)F, C[Si](C)(C)C([NH])C(=O)NCOC(F)(F)F + [H], 94.6
- H: NCC(=O)NCOC(F)(F)F, [NH]CC(=O)NCOC(F)(F)F + [H], 100.3
- vinyl: C=CC(N)C(=O)NCOC(F)(F)F, C=CC([NH])C(=O)NCOC(F)(F)F + [H], 101.3
- carbamoyl: NC(=O)C(N)C(=O)NCOC(F)(F)F, [NH]C(C(N)=O)C(=O)NCOC(F)(F)F + [H], 102.3
- formyl: NC(C=O)C(=O)NCOC(F)(F)F, [NH]C(C=O)C(=O)NCOC(F)(F)F + [H], 102.4

- formyl: C=CCC(C)CC=O, C=CCC(C)[CH]C=O + [H], 90.8
- acetamido: C=CCC(C)CNC(C)=O, C=CCC(C)[CH]NC(C)=O + [H], 93.2
- cyclopropyl: C=CCC(C)CC1CC1, C=CCC(C)[CH]C1CC1 + [H], 97.2
- tert-butyl: C=CCC(C)CC(C)(C)C, C=CCC(C)[CH]C(C)(C)C + [H], 97.9
- methylsulfonyl: C=CCC(C)CS(C)(=O)=O, C=CCC(C)[CH]S(C)(=O)=O + [H], 100.1